# Bond lengths and angles of CS(=O)(=O)[C@H]1COC[C@@H]1/N=C/[C@@H]1CC[C@@H]2CCC[C@H]3COC[C@]23C1 (calculated, gas phase, atoms numbered as in the SMILES, hydrogens last)

bond: length (Å)
- C1-S2: 1.768
- S2=O3: 1.435
- S2=O4: 1.435
- S2-C5: 1.779
- C5-C6: 1.531
- C6-O7: 1.417
- O7-C8: 1.418
- C8-C9: 1.536
- C9-N10: 1.447
- N10=C11: 1.270
- C11-C12: 1.505
- C12-C13: 1.535
- C13-C14: 1.532
- C14-C15: 1.521
- C15-C16: 1.522
- C16-C17: 1.551
- C17-C18: 1.556
- C18-C19: 1.512
- C19-C20: 1.510
- C20-O21: 1.442
- O21-C22: 1.444
- C22-C23: 1.529
- C23-C24: 1.537
- C9-C5: 1.542
- C24-C12: 1.548
- C23-C15: 1.533
- C23-C19: 1.538

angle: value (degrees)
- C1-S2-O3: 107.7
- C1-S2-O4: 108.3
- C1-S2-C5: 105.3
- O3-S2-O4: 120.1
- O3-S2-C5: 107.3
- O4-S2-C5: 107.3
- S2-C5-C6: 113.5
- S2-C5-C9: 113.3
- C6-C5-C9: 104.4
- C5-C6-O7: 104.7
- C6-O7-C8: 104.6
- O7-C8-C9: 105.6
- C8-C9-N10: 111.7
- C8-C9-C5: 102.0